Reaction energies, calculated (gas phase, 298.15 K, from a machine-learned potential, ±3 kJ/mol)

| reaction | ΔH (kJ/mol) | ΔG (kJ/mol) | log10 K |
| --- | --- | --- | --- |
| CP(C)C1CCC1OC(F)(F)F + ClCl ⇌ CP(C)C1CCC1(Cl)OC(F)(F)F + Cl | -120 | -114 | 20.0 |
| CCC1CCN(NC(C)=O)C(=O)C1 + ClCl ⇌ CC(=O)NN1CCC(CCCl)CC1=O + Cl | -120 | -118 | 20.7 |
| CC(C)(C)CO[SiH3] + ClCl ⇌ CC(C)(CCl)CO[SiH3] + Cl | -122 | -119 | 20.9 |
| CC(=O)NC(CC=O)OC(C)=O + CN ⇌ CN=CCC(NC(C)=O)OC(C)=O + O | -17 | -12 | 2.1 |
| CC(=O)[SiH2]OC[N+](=O)[O-] + O ⇌ CC(O)(O)[SiH2]OC[N+](=O)[O-] | -29 | 21 | -3.8 |
| CC(C)c1ccc([N+](=O)[O-])nc1 + ClCl ⇌ CC(C)(Cl)c1ccc([N+](=O)[O-])nc1 + Cl | -125 | -120 | 21.0 |
| COC(=O)C1CC(Br)CCC1=O + CO ⇌ COC(=O)C1CC(Br)CCC1(O)OC | -60 | 0 | 0.1 |
| CC(C)(C)c1cc(N)nc(S)c1 + ClCl ⇌ CC(C)(C)c1cc(N)nc(S)c1Cl + Cl | -104 | -100 | 17.5 |
| NCCCCO + C ⇌ CCCO + CCN | 24 | 11 | -2.0 |
| CC(CCC=O)Cc1ccccc1 + O[N+](=O)[O-] ⇌ CC(CCC=O)Cc1ccc([N+](=O)[O-])cc1 + O | -131 | -124 | 21.7 |
| CCc1cccc(C(=O)OCOC(C)=O)c1 + O ⇌ CC(=O)O + CCc1cccc(C(=O)OCO)c1 | -6 | -13 | 2.2 |